Conformers (computed, gas phase, atoms numbered as in the SMILES, hydrogens last, from a machine-learned potential, ±0.4 kJ/mol)

CC(C)(CC(F)(F)F)[C@H]1CCO[C@@]1(OC(=O)c1ncn[nH]1)B(O)O:

| conformer | shape | ΔE (kJ/mol) |
| --- | --- | --- |
| 1 | C1-C2-C4-C5 172°; C2-C4-C5-F6 169°; C1-C2-C9-C10 -57°; O12-C13-O14-C15 69°; C13-O14-C15-O16 7°; hydrogen bond O24-H···O12 2.26 Å | 0.0 |
| 2 | C1-C2-C4-C5 81°; C2-C4-C5-F6 -171°; C1-C2-C9-C10 -172°; O12-C13-O14-C15 74°; C13-O14-C15-O16 3°; hydrogen bond O24-H···O12 2.27 Å | 1.0 |
| 3 | C1-C2-C4-C5 47°; C2-C4-C5-F6 172°; C1-C2-C9-C10 58°; O12-C13-O14-C15 -55°; C13-O14-C15-O16 2°; hydrogen bond O24-H···O12 2.07 Å | 7.8 |
| 4 | C1-C2-C4-C5 -37°; C2-C4-C5-F6 71°; C1-C2-C9-C10 175°; O12-C13-O14-C15 70°; C13-O14-C15-O16 5° | 20.8 |
| 5 | C1-C2-C4-C5 38°; C2-C4-C5-F6 -68°; C1-C2-C9-C10 -69°; O12-C13-O14-C15 162°; C13-O14-C15-O16 -1° | 30.2 |

N#CCC(=O)O/N=C/Oc1ccccc1:

| conformer | shape | ΔE (kJ/mol) |
| --- | --- | --- |
| 1 | C2-C3-C4-O5 -116°; C3-C4-O6-N7 4°; C4-O6-N7-C8 -167°; N7-C8-O9-C10 -3°; C8-O9-C10-C11 -69° | 0.0 |
| 2 | C2-C3-C4-O5 0°; C3-C4-O6-N7 0°; C4-O6-N7-C8 180°; N7-C8-O9-C10 0°; C8-O9-C10-C11 91° | 6.4 |
| 3 | C2-C3-C4-O5 1°; C3-C4-O6-N7 0°; C4-O6-N7-C8 179°; N7-C8-O9-C10 1°; C8-O9-C10-C11 -94° | 6.5 |
| 4 | C2-C3-C4-O5 177°; C3-C4-O6-N7 180°; C4-O6-N7-C8 175°; N7-C8-O9-C10 0°; C8-O9-C10-C11 90° | 7.7 |

N#CCC(=O)O/N=C\Oc1ccccc1:

| conformer | shape | ΔE (kJ/mol) |
| --- | --- | --- |
| 1 | C2-C3-C4-O5 -116°; C3-C4-O6-N7 6°; C4-O6-N7-C8 -169°; N7-C8-O9-C10 169°; C8-O9-C10-C11 -45° | 0.0 |
| 2 | C2-C3-C4-O5 -142°; C3-C4-O6-N7 179°; C4-O6-N7-C8 -180°; N7-C8-O9-C10 171°; C8-O9-C10-C11 -43° | 0.1 |
| 3 | C2-C3-C4-O5 -136°; C3-C4-O6-N7 -179°; C4-O6-N7-C8 -176°; N7-C8-O9-C10 170°; C8-O9-C10-C11 -42° | 0.3 |
| 4 | C2-C3-C4-O5 0°; C3-C4-O6-N7 0°; C4-O6-N7-C8 -179°; N7-C8-O9-C10 -172°; C8-O9-C10-C11 -135° | 1.2 |

CC(=O)Cc1cc(N)[nH]n1:

| conformer | shape | ΔE (kJ/mol) |
| --- | --- | --- |
| 1 | C1-C2-C4-C5 76°; C2-C4-C5-C6 70°; C6-C7-N8-H17 -122° | 0.0 |
| 2 | C1-C2-C4-C5 -75°; C2-C4-C5-C6 -71°; C6-C7-N8-H17 -119° | 0.2 |
| 3 | C1-C2-C4-C5 160°; C2-C4-C5-C6 52°; C6-C7-N8-H17 5° | 4.5 |
| 4 | C1-C2-C4-C5 32°; C2-C4-C5-C6 -113°; C6-C7-N8-H17 -121° | 5.6 |
| 5 | C1-C2-C4-C5 -32°; C2-C4-C5-C6 113°; C6-C7-N8-H17 -122° | 5.8 |

CC(C)(C)[C@H]1CCN(C(=O)O)C1:

| conformer | shape | ΔE (kJ/mol) |
| --- | --- | --- |
| 1 | C1-C2-C5-C6 64°; C7-N8-C9-O10 -178°; N8-C9-O11-H27 179° | 0.0 |
| 2 | C1-C2-C5-C6 -57°; C7-N8-C9-O10 -2°; N8-C9-O11-H27 180° | 0.1 |
| 3 | C1-C2-C5-C6 179°; C7-N8-C9-O10 2°; N8-C9-O11-H27 -180° | 6.4 |
| 4 | C1-C2-C5-C6 63°; C7-N8-C9-O10 0°; N8-C9-O11-H27 -3° | 27.7 |
| 5 | C1-C2-C5-C6 -58°; C7-N8-C9-O10 176°; N8-C9-O11-H27 -3° | 28.0 |

COc1ccc(CCCc2ccc(N)cc2)cc1:

| conformer | shape | ΔE (kJ/mol) |
| --- | --- | --- |
| 1 | C1-O2-C3-C4 -179°; C5-C6-C7-C8 -61°; C6-C7-C8-C9 -61°; C7-C8-C9-C10 -61°; C8-C9-C10-C11 -64° | 0.0 |
| 2 | C1-O2-C3-C4 -180°; C5-C6-C7-C8 -60°; C6-C7-C8-C9 -59°; C7-C8-C9-C10 -59°; C8-C9-C10-C11 -66° | 0.1 |
| 3 | C1-O2-C3-C4 0°; C5-C6-C7-C8 61°; C6-C7-C8-C9 59°; C7-C8-C9-C10 60°; C8-C9-C10-C11 63° | 0.5 |
| 4 | C1-O2-C3-C4 179°; C5-C6-C7-C8 -118°; C6-C7-C8-C9 58°; C7-C8-C9-C10 58°; C8-C9-C10-C11 62° | 0.9 |
| 5 | C1-O2-C3-C4 0°; C5-C6-C7-C8 97°; C6-C7-C8-C9 -177°; C7-C8-C9-C10 65°; C8-C9-C10-C11 -103° | 2.7 |